Calculated enthalpies of isomers (isolated molecules, 298.15 K)

C4H8F3OP (±0.4 kcal/mol):

| isomer | enthalpy above the lowest of these (kcal/mol) |
| --- | --- |
| COCC[P@H]C(F)(F)F | 61.3 |
| COC[P@H]CC(F)(F)F | 55.2 |
| OCCC[P@H]C(F)(F)F | 52.4 |
| CP(C)(=O)CC(F)(F)F | 0.0 |

C7H10O5S (±0.2 kcal/mol):

| isomer | enthalpy above the lowest of these (kcal/mol) |
| --- | --- |
| CC(=O)CC(=O)/C=C(/O)S(C)(=O)=O | 6.0 |
| CC(=O)CC(=O)/C=C(\O)S(C)(=O)=O | 0.0 |

C5H10O2S (±0.4 kcal/mol):

| isomer | enthalpy above the lowest of these (kcal/mol) |
| --- | --- |
| C=C[C@H](OC)[S@@](C)=O | 63.8 |
| C=C[C@H](CO)[S@](C)=O | 51.2 |
| CS[C@H]1O[C@@H]1CCO | 50.9 |
| CSCCOC(C)=O | 12.8 |
| CS[C@H](C)OC(C)=O | 10.9 |
| CC(=O)O[C@H](C)CS | 7.6 |
| CC(C)(CS)C(=O)O | 1.0 |
| CC(C)(S)CC(=O)O | 0.0 |

C4H8O2 (±0.3 kcal/mol):

| isomer | enthalpy above the lowest of these (kcal/mol) |
| --- | --- |
| O[C@H]1CCOC1 | 22.9 |
| C=CC(C)(O)O | 18.0 |
| CCOC(C)=O | 0.0 |

C15H12N2 (±0.7 kcal/mol):

| isomer | enthalpy above the lowest of these (kcal/mol) |
| --- | --- |
| C=CCc1ncccc1-c1ccc(C#N)cc1 | 10.4 |
| N#CC/C=C/c1cccc(-c2ccncc2)c1 | 9.0 |
| N#Cc1cccc(/C=C/c2ccc(N)cc2)c1 | 0.4 |
| N#Cc1ccc(/C=C/c2ccc(N)cc2)cc1 | 0.0 |

C8H12O3 (±0.2 kcal/mol):

| isomer | enthalpy above the lowest of these (kcal/mol) |
| --- | --- |
| CO/C(=C\OC(C)=O)C1CC1 | 0.9 |
| CO/C(=C/OC(C)=O)C1CC1 | 0.0 |

C7H14F2N2O2S (±0.6 kcal/mol):

| isomer | enthalpy above the lowest of these (kcal/mol) |
| --- | --- |
| CCO[C@H]1[C@@H](O)[C@@H](NC)SN1C(F)F | 22.8 |
| NC[C@H]1CC[C@@H](S(=O)(=O)NC(F)F)C1 | 0.0 |

C6H11NO (±0.18 kcal/mol):

| isomer | enthalpy above the lowest of these (kcal/mol) |
| --- | --- |
| CC[C@H]1NC(=O)[C@H]1C | 0.9 |
| CC[C@H]1NC(=O)[C@@H]1C | 0.0 |